# Enthalpies of isomers, computed (isolated molecules, 298.15 K)

## C8H9NO2 (±0.5 kcal/mol)

isomer: relative enthalpy (kcal/mol)
- CCOC#Cc1cc[nH]c1O: 72.5
- COc1ccccc1/C=N/O: 57.3
- OCc1cccc(/C=N/O)c1: 50.5
- OCc1ccccc1/C=N/O: 49.6
- CC(=O)c1ccccc1NO: 43.4
- c1nc2c(o1)O[C@H]1CCC[C@@H]21: 40.4
- C[C@H](C(=O)O)c1cccnc1: 0.0

## C10H9F3O2 (±0.7 kcal/mol)

- FC(F)(F)O/C=C\[C@H]1C[C@H]1c1ccco1: 32.7
- FC(F)(F)O[C@H]1C[C@@H]1/C=C/c1ccco1: 30.9
- FC(F)(F)O/C(=C\c1ccco1)C1CC1: 30.2
- FC(F)(F)O[C@H]1CCC=C1c1ccco1: 4.5
- FC(F)(F)c1ccc([C@H]2COCO2)cc1: 0.0

## C7H14O2S (±0.5 kcal/mol)

- CO[C@](O)(S)CC1CCC1: 44.1
- C=CCC[C@H](C)S(C)(=O)=O: 34.9
- CSCC(=O)[C@H](O)C(C)C: 19.0
- COC(=O)C[C@H](C)CSC: 12.4
- CC(C)(C)C[C@H](S)C(=O)O: 0.0

## C7H12O4 (±0.2 kcal/mol)

- CO[C@H]1CO[C@H](OC(C)=O)C1: 0.1
- CO[C@H]1CO[C@@H](OC(C)=O)C1: 0.0